Conformers (calculated, gas phase, atoms numbered as in the SMILES, hydrogens last, from a machine-learned potential, ±0.4 kJ/mol)

O=C(Cc1ccc(Cl)cc1)/N=C/S:

conformer,shape,ΔE (kJ/mol)
1,O1-C2-C3-C4 115°; C2-C3-C4-C5 -84°; O1-C2-N11-C12 -37°; N11-C12-S13-H21 -2°,0.00
2,O1-C2-C3-C4 113°; C2-C3-C4-C5 90°; O1-C2-N11-C12 -39°; N11-C12-S13-H21 178°,2.49
3,O1-C2-C3-C4 12°; C2-C3-C4-C5 113°; O1-C2-N11-C12 -33°; N11-C12-S13-H21 -2°,2.67
4,O1-C2-C3-C4 2°; C2-C3-C4-C5 -75°; O1-C2-N11-C12 28°; N11-C12-S13-H21 -179°,6.53

O=C(Cc1ccc(Cl)cc1)/N=C\S:

conformer,shape,ΔE (kJ/mol)
1,O1-C2-C3-C4 -104°; C2-C3-C4-C5 83°; O1-C2-N11-C12 68°; N11-C12-S13-H21 -9°,0.00
2,O1-C2-C3-C4 -108°; C2-C3-C4-C5 82°; O1-C2-N11-C12 65°; N11-C12-S13-H21 168°,4.29

O=C(Cc1ccc(F)cc1)/N=C/CCO:

conformer,shape,ΔE (kJ/mol)
1,O1-C2-C3-C4 135°; C2-C3-C4-C5 -77°; O1-C2-N11-C12 -43°; N11-C12-C13-C14 2°; C12-C13-C14-O15 64°; hydrogen bond O15-H···N11 2.24 Å,0.00
2,O1-C2-C3-C4 118°; C2-C3-C4-C5 -81°; O1-C2-N11-C12 -53°; N11-C12-C13-C14 -6°; C12-C13-C14-O15 63°; hydrogen bond O15-H···N11 2.15 Å,0.48
3,O1-C2-C3-C4 110°; C2-C3-C4-C5 99°; O1-C2-N11-C12 -64°; N11-C12-C13-C14 -6°; C12-C13-C14-O15 63°; hydrogen bond O15-H···N11 2.16 Å,0.63
4,O1-C2-C3-C4 19°; C2-C3-C4-C5 118°; O1-C2-N11-C12 -42°; N11-C12-C13-C14 -5°; C12-C13-C14-O15 64°; hydrogen bond O15-H···N11 2.19 Å,5.29
5,O1-C2-C3-C4 109°; C2-C3-C4-C5 -77°; O1-C2-N11-C12 -73°; N11-C12-C13-C14 -124°; C12-C13-C14-O15 -64°,12.25

O=C(Cc1ccc([N+](=O)[O-])cc1)/N=C\B(O)O:

conformer,shape,ΔE (kJ/mol)
1,O1-C2-C3-C4 -108°; C2-C3-C4-C5 73°; C6-C7-N8-O9 -1°; O1-C2-N13-C14 73°; N13-C14-B15-O16 -36°; hydrogen bond O16-H···O1 1.99 Å,0.00
2,O1-C2-C3-C4 30°; C2-C3-C4-C5 -68°; C6-C7-N8-O9 -1°; O1-C2-N13-C14 -78°; N13-C14-B15-O16 151°,24.52
3,O1-C2-C3-C4 -8°; C2-C3-C4-C5 -84°; C6-C7-N8-O9 0°; O1-C2-N13-C14 78°; N13-C14-B15-O16 -153°,26.07
4,O1-C2-C3-C4 145°; C2-C3-C4-C5 -93°; C6-C7-N8-O9 -179°; O1-C2-N13-C14 -70°; N13-C14-B15-O16 151°,26.20
5,O1-C2-C3-C4 77°; C2-C3-C4-C5 -71°; C6-C7-N8-O9 -1°; O1-C2-N13-C14 74°; N13-C14-B15-O16 -150°,27.73

O=C(Cc1ccc([N+](=O)[O-])cc1)/N=C\[N+](=O)[O-]:

conformer,shape,ΔE (kJ/mol)
1,O1-C2-C3-C4 -170°; C2-C3-C4-C5 -85°; C6-C7-N8-O9 -180°; O1-C2-N13-C14 90°; N13-C14-N15-O16 -170°,0.00
2,O1-C2-C3-C4 12°; C2-C3-C4-C5 79°; C6-C7-N8-O9 1°; O1-C2-N13-C14 -88°; N13-C14-N15-O16 -13°,1.47
3,O1-C2-C3-C4 -22°; C2-C3-C4-C5 84°; C6-C7-N8-O9 180°; O1-C2-N13-C14 89°; N13-C14-N15-O16 -167°,1.56

O=C(Cc1ccc([N+](=O)[O-])cc1)/N=C/[SiH3]:

conformer,shape,ΔE (kJ/mol)
1,O1-C2-C3-C4 125°; C2-C3-C4-C5 92°; C6-C7-N8-O9 179°; O1-C2-N13-C14 -54°,0.00
2,O1-C2-C3-C4 -115°; C2-C3-C4-C5 -94°; C6-C7-N8-O9 -180°; O1-C2-N13-C14 55°,0.01
3,O1-C2-C3-C4 126°; C2-C3-C4-C5 90°; C6-C7-N8-O9 180°; O1-C2-N13-C14 -52°,0.08
4,O1-C2-C3-C4 -14°; C2-C3-C4-C5 65°; C6-C7-N8-O9 -179°; O1-C2-N13-C14 49°,2.19
5,O1-C2-C3-C4 92°; C2-C3-C4-C5 -82°; C6-C7-N8-O9 -180°; O1-C2-N13-C14 43°,2.24